## Computed dissociation curves of C#N and COC, H···O (isolated molecules, molecules kept rigid in the shapes that they have in contact, zero with the same shapes far apart, machine-learned potential, ±0.4 kJ/mol)

distance (Å): energy (kJ/mol)
- 1.57: -10
- 1.77: -23
- 1.97: -25
- 2.17: -24
- 2.37: -21
- 2.67: -16
- 2.97: -12
- 3.47: -8
- 3.97: -5
- 4.97: -3
- 5.97: -2
- 7.97: -1